## Electron affinities of radicals, computed (gas phase, 298.15 K, machine-learned potential, ±0.5 kcal/mol)

radical	anion	electron affinity (kcal/mol)
[CH2]C(=O)c1cc(C(=O)O)no1	[CH2-]C(=O)c1cc(C(=O)O)no1	64.6
CC(=O)c1cc(C([O])=O)no1	CC(=O)c1cc(C(=O)[O-])no1	95.2